**Car of single atoms of C and H, C13H12, calculated**

Start (Å):
C (-2.88, -0.02, -0.14); H (-1.72, 0.03, -0.05); C (-0.47, 0.12, 0.15); H (0.64, 0.04, 0.01); C (1.93, -0.02, 0.09); H (2.98, 0.07, -0.09); C (4.02, 0.15, -0.00); H (4.00, 1.34, 0.10); C (3.07, 1.55, 0.08); H (1.83, 1.69, 0.05); C (1.45, 2.90, -0.12); H (0.56, 3.26, 0.01); C (-0.74, 3.27, 0.10); H (-1.78, 2.98, 0.01); C (-2.31, 1.93, 0.09); H (-3.24, 1.56, -0.06); C (-4.14, 1.13, 0.02); H (-1.31, -1.24, 0.18); C (-3.62, -1.06, -0.09); H (-2.97, -2.23, 0.03); C (-1.86, -2.18, 0.10); H (3.53, -1.25, -0.03); C (1.37, -1.23, 0.03); H (1.83, -2.15, -0.05); C (2.99, -2.20, 0.17)

Relaxed: C6H6, C3H4 and C4H2
Energy released: 5523 kJ/mol, ±2%

Relaxed positions (Å):
C (-4.05, -0.81, 0.56); H (-1.87, 0.70, -2.23); C (-1.25, 0.94, -1.38); H (-0.22, 0.59, -1.38); C (2.25, 0.02, -0.29); H (4.83, 0.19, 0.31); C (4.34, 1.14, 0.17); H (4.93, 2.04, 0.26); C (2.98, 1.22, -0.14); H (1.28, 2.50, -0.55); C (2.33, 2.44, -0.31); H (2.89, 3.36, -0.19); C (-1.06, 2.04, 0.79); H (-1.31, 2.59, 1.69); C (-1.75, 1.68, -0.33); H (-2.79, 2.00, -0.39); C (-5.11, -0.48, -0.08); H (-0.89, -0.76, 1.36); C (-2.92, -1.07, 1.14); H (-1.67, -2.04, 2.48); C (-1.76, -1.31, 1.69); H (1.44, -3.15, -0.54); C (1.64, -1.04, -0.45); H (-0.08, -2.17, -0.97); C (0.95, -2.20, -0.66)

---

**Spring of single atoms of Al, Al24**

Start (Å):
Al 2.20 1.59 0.20
Al 0.71 2.66 0.69
Al -1.06 2.55 1.13
Al -2.35 1.44 1.41
Al -2.70 -0.35 1.98
Al -2.11 -1.96 2.23
Al -0.57 -2.78 2.58
Al 1.11 -2.42 2.98
Al 2.46 -1.17 3.30
Al 2.76 0.36 3.72
Al 1.97 2.06 4.06
Al 0.27 2.74 4.34
Al -1.48 2.39 4.84
Al -2.62 1.01 5.21
Al -2.62 -0.75 5.53
Al -1.56 -2.18 5.96
Al -0.06 -2.79 6.31
Al 1.56 -2.14 6.72
Al 2.63 -0.92 7.06
Al 2.49 0.92 7.47
Al 1.56 2.20 7.87
Al -0.18 2.62 8.29
Al -1.92 2.03 8.54
Al -2.76 0.47 8.91

Relaxed: Al24
Energy released: 109.6 eV, ±2%

Relaxed positions (Å):
Al (5.25, 2.55, 2.88); Al (2.65, 2.57, 2.34); Al (-0.01, 2.73, 2.02); Al (-1.44, 0.43, 2.21); Al (-2.72, -1.73, 2.90); Al (-3.72, -4.08, 4.60); Al (-1.22, -3.80, 4.17); Al (-0.21, -1.45, 3.71); Al (1.16, 0.61, 3.23); Al (3.84, 0.53, 3.91); Al (3.72, 3.18, 4.91); Al (0.98, 3.35, 4.45); Al (-1.17, 2.02, 4.39); Al (-3.15, 0.45, 4.42); Al (-4.66, -1.71, 4.77); Al (-2.10, -1.73, 5.81); Al (0.50, -3.01, 6.00); Al (0.08, -0.22, 6.16); Al (2.27, -1.24, 4.87); Al (2.21, 1.19, 6.04); Al (2.12, 3.76, 6.90); Al (-0.08, 2.46, 6.87); Al (-2.25, 1.06, 6.90); Al (-4.32, -0.33, 6.86)

---

**Table of single atoms of S, S22**

Start (Å):
S -4.05 -2.75 -0.01
S -2.17 -2.71 0.01
S -0.19 -2.61 -0.03
S 1.71 -2.77 0.06
S 3.63 -2.70 0.01
S 4.05 -1.18 0.05
S 4.10 0.85 -0.01
S 4.07 2.71 -0.04
S 2.08 2.70 0.00
S 0.16 2.78 -0.08
S -1.69 2.80 0.05
S -3.64 2.67 0.04
S -4.02 1.08 0.10
S -4.10 -0.75 -0.15
S -4.05 -2.73 -2.08
S -4.04 -2.68 -4.04
S -4.11 2.73 -2.02
S -4.03 2.76 -4.05
S 4.04 -2.64 -2.00
S 4.08 -2.66 -4.05
S 4.05 2.69 -2.07
S 4.10 2.73 -4.04

Relaxed: S9, S6, S4 and S3
Energy released: 3145 kJ/mol, ±2%

Heated to 2200 K, 1.5 ps at each temperature: S6, S5, S4, S3 and 2 S2

---

**Wheel of single atoms of H, Na and O, Na11H5O11**

Start (Å):
O (5.31, 0.02, 0.04); Na (4.87, 1.84, 0.01); H (4.01, 3.36, 0.06); O (2.63, 4.55, -0.05); O (0.79, 5.07, -0.03); H (-0.84, 5.14, -0.02); Na (-2.70, 4.73, -0.04); Na (-3.98, 3.26, 0.03); O (-4.89, 1.70, 0.01); O (-5.36, -0.00, 0.06); Na (-4.79, -1.71, -0.05); Na (-3.96, -3.30, 0.01); O (-2.73, -4.67, 0.02); O (-0.91, -5.09, -0.10); Na (0.80, -5.21, 0.01); Na (2.77, -4.62, 0.05); O (3.86, -3.40, 0.19); Na (4.86, -1.75, -0.14); H (-3.62, -0.05, 0.04); Na (-1.80, -0.11, -0.02); H (0.11, -0.09, 0.05); Na (1.83, -0.14, 0.09); O (3.55, -0.04, -0.12); O (0.04, -3.50, 0.06); O (0.00, -1.89, 0.02); Na (0.04, 1.81, 0.04); H (-0.10, 3.57, -0.01)

Relaxed: Na10H3O10 and NaH2O
Energy released: 905 kcal/mol, ±2%

Heated to 2200 K, 1.5 ps at each temperature: Na11H3O10 and H2O